**Calculated reaction energies (isolated molecules, 298.15 K, ±0.7 kcal/mol)**

| reaction | type | ΔH (kcal/mol) |
| --- | --- | --- |
| Nc1cccc(N)c1CO + chlorine, ClCl ⇌ Nc1cccc(N)c1C(O)Cl + hydrogen chloride, Cl | chlorination of a saturated carbon | -35.6 |
| Nc1cccc(N)c1CO + nitric acid, O[N+](=O)[O-] ⇌ Nc1cc([N+](=O)[O-])cc(N)c1CO + water, O | nitration of the aromatic ring with nitric acid | -32.3 |
| Nc1cccc(N)c1CO + methane, C ⇌ methanol, CO + Cc1c(N)cccc1N | exchange of groups with methane | 5.4 |
| Nc1cccc(N)c1CO + chlorine, ClCl ⇌ Nc1ccc(Cl)c(N)c1CO + hydrogen chloride, Cl | chlorination of the aromatic ring | -31.2 |
| Nc1cccc(N)c1CO + nitric acid, O[N+](=O)[O-] ⇌ Nc1ccc([N+](=O)[O-])c(N)c1CO + water, O | nitration of the aromatic ring with nitric acid | -34.7 |
| Nc1cccc(N)c1CO + chlorine, ClCl ⇌ Nc1cc(Cl)cc(N)c1CO + hydrogen chloride, Cl | chlorination of the aromatic ring | -30.7 |
| Nc1cccc(N)c1CO ⇌ Nc1cccc(N)c1C=O + hydrogen, [H][H] | loss of hydrogen from the alcohol | 10.6 |